Reaction thermochemistry (calculated, isolated molecules, 298.15 K, machine-learned potential, ±0.03 eV)

reaction,type,reaction enthalpy (eV),ΔG (eV)
OB(O)CSCOc1ccccc1 + OO (hydrogen peroxide) → O=S(COc1ccccc1)CB(O)O + O (water),oxidation of the sulfur atom with hydrogen peroxide,-2.324,-2.244
OCCCSCC(F)F + C (methane) → CCCO (1-propanol) + CSCC(F)F,exchange of groups with methane,0.152,0.042